Computed enthalpies of homolysis of CC(CCC(=O)O)[N+](=O)[O-] (isolated molecules, 298.15 K, from a machine-learned potential, ±0.5 kcal/mol):

bond: radicals formed, enthalpy of homolysis (kcal/mol)
- C-C: methyl radical ([CH3]) + O=C(O)CC[CH][N+](=O)[O-], 88.4
- C-C: C[CH][N+](=O)[O-] + [CH2]CC(=O)O, 87.7
- C-C: [CH2]C(C)[N+](=O)[O-] + [CH2]C(=O)O, 88.4
- C-C: [CH2]CC(C)[N+](=O)[O-] + O=[C]O, 94.0
- C-O: CC(CC[C]=O)[N+](=O)[O-] + hydroxyl radical ([OH]), 110.4
- C-H: [CH2]C(CCC(=O)O)[N+](=O)[O-] + hydrogen atom ([H]), 103.1
- C-H: C[C](CCC(=O)O)[N+](=O)[O-] + hydrogen atom ([H]), 93.5
- C-H: CC([CH]CC(=O)O)[N+](=O)[O-] + hydrogen atom ([H]), 100.8
- C-H: CC(C[CH]C(=O)O)[N+](=O)[O-] + hydrogen atom ([H]), 95.3
- O-H: CC(CCC([O])=O)[N+](=O)[O-] + hydrogen atom ([H]), 111.0
- C-N: C[CH]CCC(=O)O + O=[N+][O-], 63.5